**Computed geometry (gas phase, Å, at the energy minimum)**

COCOC[SiH3], C3H10O2Si:

16
C3H10O2Si
O -1.383 -0.425 1.291
H 0.281 -1.518 1.803
C 0.596 1.059 -0.164
H -0.458 1.304 -0.326
H 0.978 1.762 0.586
C -0.005 -0.514 1.478
O 0.730 -0.281 0.308
H 1.443 2.592 -2.260
H 0.239 0.230 2.239
H 2.977 0.876 -1.552
H -2.958 -1.326 0.406
H -1.465 -1.368 -0.559
H -1.640 -2.433 0.852
Si 1.557 1.203 -1.771
H 0.988 0.285 -2.776
C -1.880 -1.447 0.445

Rotational constants (GHz): 6.692, 1.248, 1.166

CCc1cc2c(C(C)=O)nccc2c(C)c1[C@@H](F)[N+](=O)[O-], C15H15FN2O3:

36
C15H15FN2O3
H 1.444 -2.517 -2.186
O 0.464 -4.628 1.232
C -2.304 -0.489 1.679
H 2.854 -0.664 -2.078
C 1.256 4.914 -0.355
O 0.019 -3.044 2.654
C 0.513 1.088 -0.316
C 1.043 2.374 -0.656
H 3.611 1.632 -2.504
H -1.917 -2.802 1.106
O -0.726 3.729 0.199
C 0.413 3.676 -0.219
H 1.100 -3.493 -0.770
H -1.116 1.755 0.927
C 1.179 -0.050 -0.835
C 0.710 -1.367 -0.534
C -0.411 -1.499 0.261
H -2.177 -1.282 2.417
H -3.729 0.129 0.176
N -0.069 -3.592 1.568
H 1.476 5.097 -1.405
C -0.611 0.894 0.522
C -0.971 -2.859 0.581
H 2.213 4.785 0.145
H -3.519 -1.612 0.249
C 1.479 -2.533 -1.096
C 2.315 0.165 -1.648
C -3.575 -0.708 0.855
C 2.741 1.443 -1.892
H 2.525 -2.469 -0.799
N 2.121 2.538 -1.399
H -2.407 0.435 2.246
C -1.075 -0.363 0.813
H -4.446 -0.789 1.504
F -1.130 -3.644 -0.509
H 0.707 5.749 0.069

Rotational constants (GHz): 0.551, 0.204, 0.165

CO[C@@H]1[C@@H]2CCC[C@@H]2C[C@@H]2COCC[C@H]21, C13H22O2:

37
C13H22O2
C 0.663 -1.446 0.479
C 1.194 -0.320 1.352
C 1.001 2.770 1.166
H -0.824 -1.618 -2.629
C -0.442 -2.015 -1.689
H -3.628 0.608 -0.926
H -2.788 2.174 -0.875
H -1.932 -0.577 0.077
H -0.090 -2.012 1.042
H 0.418 -3.815 -2.536
C -2.899 1.244 -1.439
H -0.186 2.413 2.948
H 2.554 -1.874 -0.453
C 0.128 2.255 -0.004
H 1.509 -2.419 -2.507
H -3.270 1.479 -2.433
C 0.072 0.618 1.790
H 1.698 -0.720 2.236
H -0.490 3.043 -0.432
H 0.848 3.830 1.355
H 2.059 2.643 0.935
C 1.757 -2.420 0.075
H 0.747 -0.281 -1.310
H 0.747 1.875 -0.816
H 2.195 -2.899 0.950
O -1.671 0.575 -1.604
H 1.948 0.240 0.786
O 1.269 -3.462 -0.747
C -0.001 -0.878 -0.774
H -0.571 0.084 2.495
H 1.441 1.753 3.072
C 0.609 1.918 2.387
C 0.724 -2.950 -1.952
C -1.151 0.040 -0.396
H -1.248 -2.577 -1.209
C -0.740 1.132 0.590
H -1.649 1.586 0.997

Rotational constants (GHz): 0.857, 0.503, 0.353

CO[C@@H]1[C@H]2CCC[C@@H]2C[C@H]2COCC[C@@H]21, C13H22O2:

37
C13H22O2
C -0.756 2.870 -1.376
H -2.212 -1.674 2.661
H -1.158 -1.604 0.443
C 0.891 -0.374 -0.853
C -2.023 -0.716 2.178
H -1.427 2.551 -2.180
H 2.325 0.943 -1.764
H -1.725 -0.007 2.955
H -0.247 3.782 -1.676
H 2.390 -2.371 0.336
H 3.242 -1.325 1.486
H 1.861 0.585 0.784
C -3.243 -0.183 1.407
C -1.136 0.532 0.361
H 0.487 -1.371 -1.068
H 0.629 -0.307 2.520
C -2.663 0.631 0.221
C 2.730 -1.341 0.525
H -3.014 1.661 0.224
H -3.891 0.421 2.040
C -0.928 -0.774 1.123
O 0.237 1.902 -1.134
H -3.844 -1.013 1.037
H 3.931 -0.795 -2.437
H -2.973 0.193 -0.730
H 2.797 -2.068 -1.951
C 3.125 -1.039 -1.748
H -0.914 0.339 -1.788
C 0.507 -0.901 1.611
C -0.291 0.602 -0.919
H 0.718 -1.939 1.886
H -1.354 3.075 -0.484
O 3.684 -0.975 -0.448
H -0.778 1.337 1.014
C 1.962 -0.075 -1.896
C 1.515 -0.424 0.544
H 1.545 -0.148 -2.904

Rotational constants (GHz): 0.957, 0.456, 0.339

CO[C@@H]1[C@H]2CCC[C@H]2C[C@@H]2COCC[C@@H]21, C13H22O2:

37
C13H22O2
H -3.865 -0.542 1.801
H -1.620 0.535 -2.383
C 1.841 0.154 2.711
H -2.308 1.358 0.182
C -1.850 -1.386 1.700
H 1.408 -1.508 -1.100
C 1.972 -0.635 -0.768
C 1.044 0.414 -0.158
C -2.847 -0.213 1.596
H 2.657 0.539 2.093
H -0.359 1.901 -0.814
C -0.932 0.027 -1.703
H -2.614 0.558 2.329
H -0.292 0.751 1.473
H 2.689 -0.981 -0.022
C -2.700 0.341 0.160
H -2.361 -2.330 1.504
H 1.265 1.003 3.096
H 3.352 0.783 -1.621
C 2.702 -0.037 -1.957
H -3.650 0.382 -0.371
C -0.831 -1.133 0.588
O 1.796 0.454 -2.930
H -2.279 -1.448 -0.939
H -0.447 -0.758 -2.286
C 0.132 1.018 -1.236
O 1.013 -0.740 2.006
H 3.319 -0.777 -2.462
C 0.993 1.493 -2.400
H -0.309 -2.048 0.304
H 1.677 1.229 0.213
H 0.374 1.847 -3.223
H -1.380 -1.462 2.678
H 1.639 2.318 -2.069
C 0.215 -0.112 1.013
H 2.265 -0.396 3.547
C -1.710 -0.599 -0.551

Rotational constants (GHz): 0.897, 0.523, 0.381

O=C(Nc1cncnn1)c1ncn[nH]1, C6H5N7O:

19
C6H5N7O
N 2.375 -1.405 -1.771
H -2.231 -1.334 0.224
H 4.582 0.771 -1.486
C 3.694 0.167 -1.450
N -2.563 1.929 2.113
N 2.571 0.528 -0.778
H -4.449 1.269 2.540
N -3.475 -0.144 1.379
H 2.003 -2.279 -2.102
H 0.608 1.135 0.373
N 3.621 -1.002 -2.070
N -1.415 1.671 1.499
O -0.262 -1.667 -0.803
C -2.336 -0.407 0.765
C 0.379 -0.671 -0.523
C -3.530 1.025 2.029
C -1.290 0.530 0.833
N -0.046 0.375 0.233
C 1.764 -0.492 -1.007

Rotational constants (GHz): 2.565, 0.333, 0.294